Electron affinities of radicals, computed (gas phase, 298.15 K, machine-learned potential, ±0.6 kcal/mol)

| radical | anion | electron affinity (kcal/mol) |
| --- | --- | --- |
| CC1CCC(=O)C(C[NH])C1 | CC1CCC(=O)C(C[NH-])C1 | 25.1 |
| CC(=O)NCC(C[NH])c1ccc(F)cc1 | CC(=O)NCC(C[NH-])c1ccc(F)cc1 | 31.2 |
| CC1C[CH]C(=O)C(CN)C1 | CC1C[CH-]C(=O)C(CN)C1 | 39.7 |
| CC1CCC(=O)[C](CN)C1 | CC1CCC(=O)[C-](CN)C1 | 40.7 |
| [CH2]C(=O)NCC(CN)c1ccc(F)cc1 | [CH2-]C(=O)NCC(CN)c1ccc(F)cc1 | 45.1 |
| CC(=O)[N]CC(CN)c1ccc(F)cc1 | CC(=O)[N-]CC(CN)c1ccc(F)cc1 | 71.7 |
| [O]c1cccc(S(=O)(=O)NCC(F)(F)F)c1 | O=S(=O)(NCC(F)(F)F)c1cccc([O-])c1 | 72.9 |
| NCC1(C([O])=O)CCC1 | NCC1(C(=O)[O-])CCC1 | 82.5 |
| O=S(=O)([N]CC(F)(F)F)c1cccc(O)c1 | O=S(=O)([N-]CC(F)(F)F)c1cccc(O)c1 | 84.1 |
| CC(C)(C)C1=CC([N+](=O)[O-])=N[N]1 | CC(C)(C)c1cc([N+](=O)[O-])n[n-]1 | 90.2 |